**Computed enthalpies of isomers of C5H9NOS2 (isolated molecules, 298.15 K, ±0.4 kcal/mol)**

| isomer | ΔH relative to the lowest isomer listed (kcal/mol) |
| --- | --- |
| CC(=O)N[C@H]1CSCS1 | 0.0 |
| CSN1C[C@H](S)CC1=O | 12.0 |
| C1NC[C@H]2SCS[C@H]2O1 | 22.2 |